## Conformers, computed (gas phase, atoms numbered as in the SMILES, hydrogens last, machine-learned potential, ±0.1 kcal/mol)

### C[C@@H]1CC[C@@]2(/C=N/c3ccccc3P(C)C)CCOCC[C@H]2O1

conformer: shape, ΔE (kcal/mol)
1: C4-C5-C6-N7 -152°; C6-N7-C8-C9 99°; C12-C13-P14-C15 13°; C1 on C2 equatorial; C6 on C5 axial; C17 on C5 equatorial; C21 on C22 axial, 0.00
2: C4-C5-C6-N7 65°; C6-N7-C8-C9 48°; C12-C13-P14-C15 8°; C1 on C2 equatorial; C6 on C5 axial; C17 on C5 equatorial; C21 on C22 axial, 0.33
3: C4-C5-C6-N7 79°; C6-N7-C8-C9 109°; C12-C13-P14-C15 8°; C1 on C2 equatorial; C6 on C5 axial; C17 on C5 equatorial; C21 on C22 axial, 0.96
4: C4-C5-C6-N7 21°; C6-N7-C8-C9 45°; C12-C13-P14-C15 124°; C1 on C2 equatorial; C6 on C5 axial; C17 on C5 equatorial; C21 on C22 axial, 1.12
5: C4-C5-C6-N7 -149°; C6-N7-C8-C9 96°; C12-C13-P14-C15 12°; C1 on C2 equatorial; C6 on C5 axial; C17 on C5 equatorial; C21 on C22 axial, 2.26

### C[C@@H]1CC[C@@]2(/C=N\c3ccccc3P(C)C)CCOCC[C@@H]2O1

1: C4-C5-C6-N7 44°; C6-N7-C8-C9 71°; C12-C13-P14-C15 9°; C1 on C2 equatorial; C6 on C5 axial; C17 on C5 equatorial; C21 on C22 equatorial, 0.00
2: C4-C5-C6-N7 67°; C6-N7-C8-C9 90°; C12-C13-P14-C15 9°; C1 on C2 equatorial; C6 on C5 axial; C17 on C5 equatorial; C21 on C22 equatorial, 1.62
3: C4-C5-C6-N7 80°; C6-N7-C8-C9 -81°; C12-C13-P14-C15 -9°; C1 on C2 equatorial; C6 on C5 axial; C17 on C5 equatorial; C21 on C22 equatorial, 1.76
4: C4-C5-C6-N7 83°; C6-N7-C8-C9 95°; C12-C13-P14-C15 63°; C1 on C2 equatorial; C6 on C5 axial; C17 on C5 equatorial; C21 on C22 equatorial, 2.26
5: C4-C5-C6-N7 29°; C6-N7-C8-C9 -101°; C12-C13-P14-C15 36°; C1 on C2 equatorial; C6 on C5 axial; C17 on C5 equatorial; C21 on C22 equatorial, 3.10

### C[C@@H]1CC[C@@]2(/C=N\c3ccccc3P(C)C)CCOCC[C@H]2O1

1: C4-C5-C6-N7 174°; C6-N7-C8-C9 83°; C12-C13-P14-C15 9°; C1 on C2 equatorial; C6 on C5 axial; C17 on C5 equatorial; C21 on C22 axial, 0.00
2: C4-C5-C6-N7 36°; C6-N7-C8-C9 71°; C12-C13-P14-C15 108°; C1 on C2 equatorial; C6 on C5 axial; C17 on C5 equatorial; C21 on C22 axial, 0.84
3: C4-C5-C6-N7 -146°; C6-N7-C8-C9 -76°; C12-C13-P14-C15 -105°; C1 on C2 equatorial; C6 on C5 axial; C17 on C5 equatorial; C21 on C22 axial, 1.72
4: C4-C5-C6-N7 72°; C6-N7-C8-C9 89°; C12-C13-P14-C15 7°; C1 on C2 equatorial; C6 on C5 axial; C17 on C5 equatorial; C21 on C22 axial, 1.89
5: C4-C5-C6-N7 -144°; C6-N7-C8-C9 91°; C12-C13-P14-C15 110°; C1 on C2 equatorial; C6 on C5 axial; C17 on C5 equatorial; C21 on C22 axial, 2.22

### C[C@@H]1CC[C@]2(/C=N/c3ccccc3P(C)C)CCOCC[C@@H]2O1

1: C4-C5-C6-N7 -111°; C6-N7-C8-C9 109°; C12-C13-P14-C15 11°; C1 on C2 equatorial; C6 on C5 equatorial; C17 on C5 axial; C21 on C22 equatorial, 0.00
2: C4-C5-C6-N7 56°; C6-N7-C8-C9 52°; C12-C13-P14-C15 9°; C1 on C2 equatorial; C6 on C5 equatorial; C17 on C5 axial; C21 on C22 equatorial, 0.27
3: C4-C5-C6-N7 -118°; C6-N7-C8-C9 46°; C12-C13-P14-C15 126°; C1 on C2 equatorial; C6 on C5 equatorial; C17 on C5 axial; C21 on C22 equatorial, 0.61
4: C4-C5-C6-N7 123°; C6-N7-C8-C9 54°; C12-C13-P14-C15 9°, 1.19
5: C4-C5-C6-N7 32°; C6-N7-C8-C9 -52°; C12-C13-P14-C15 129°; C1 on C2 equatorial; C6 on C5 equatorial; C17 on C5 axial; C21 on C22 equatorial, 2.37

### Cc1ccc(COCCCl)cc1

1: C4-C5-C6-O7 127°; C5-C6-O7-C8 -68°; C6-O7-C8-C9 177°; O7-C8-C9-Cl10 179°, 0.00
2: C4-C5-C6-O7 127°; C5-C6-O7-C8 -67°; C6-O7-C8-C9 -177°; O7-C8-C9-Cl10 69°, 0.46
3: C4-C5-C6-O7 108°; C5-C6-O7-C8 -67°; C6-O7-C8-C9 98°; O7-C8-C9-Cl10 174°, 0.52
4: C4-C5-C6-O7 -139°; C5-C6-O7-C8 -179°; C6-O7-C8-C9 -180°; O7-C8-C9-Cl10 179°, 0.83
5: C4-C5-C6-O7 -135°; C5-C6-O7-C8 70°; C6-O7-C8-C9 89°; O7-C8-C9-Cl10 -179°, 1.02

### O=C(c1nnc[nH]1)[C@@H]1Cc2cnc3ccccc3c2C1

1: O1-C2-C3-N4 178°; O1-C2-C8-C9 108°, 0.00
2: O1-C2-C3-N4 -180°; O1-C2-C8-C9 11°, 0.04
3: O1-C2-C3-N4 177°; O1-C2-C8-C9 105°, 0.15
4: O1-C2-C3-N4 178°; O1-C2-C8-C9 108°, 0.15
5: O1-C2-C3-N4 -178°; O1-C2-C8-C9 8°, 0.15